Isomers, computed (gas phase, 298.15 K)

C8H11NO2 (±0.9 kJ/mol):

isomer: ΔH relative to the lowest isomer listed (kJ/mol)
CC(=O)N/C=C/C=C\C=C\O: 5
CC(=O)N/C=C/C=C/C=C\O: 0
CC(=O)N/C=C/C=C\C=C/O: 4
CC(=O)N/C=C/C=C/C=C/O: 0

C10H14OSi (±2 kJ/mol):

CC(=O)C[SiH2]c1ccc(C)cc1: 0
C=C(C)[SiH2]COc1ccccc1: 135
Cc1ccc(/C=C(\O)C[SiH3])cc1: 69

C5H9NOS (±0.8 kJ/mol):

NC(=O)[C@@H]1CC[C@@H]1S: 4
NC(=O)[C@@H]1CC[C@H]1S: 0

C2H7NSSi (±0.6 kJ/mol):

[SiH3][C@@H]1N[C@@H]1S: 5
[SiH3][C@@H]1N[C@H]1S: 0

C20H30N2O2 (±1.4 kJ/mol):

C#C[C@@]1(C[C@@H]2CC[C@@H]3CCO[C@H]3CC2)CN[C@@H](/C=N/O)C[C@H]1C=C: 14
C#C[C@@]1(C[C@@H]2CC[C@H]3CCO[C@H]3CC2)CN[C@@H](/C=N\O)C[C@@H]1C=C: 7
C#C[C@@]1(C[C@@H]2CC[C@H]3CCO[C@H]3CC2)CN[C@@H](/C=N/O)C[C@H]1C=C: 0
C#C[C@@]1(C[C@@H]2CC[C@H]3CCO[C@H]3CC2)CN[C@H](/C=N/O)C[C@@H]1C=C: 6

C7H11NO (±0.8 kJ/mol):

C1CC1[C@@H]1C[N@]1[C@H]1CO1: 22
C1CC1[C@@H]1C[N@@]1[C@H]1CO1: 0
C1CC1[C@@H]1C[N@]1[C@@H]1CO1: 9
C1CC1[C@@H]1C[N@@]1[C@@H]1CO1: 8